## Isomers (calculated, gas phase, 298.15 K)

### C8H19O2P (±0.2 kcal/mol)

isomer	enthalpy above the lowest of these (kcal/mol)
CC(C)C[C@H](O)[C@@H](O)P(C)C	0.0
CC(C)C[C@H](O)[C@H](O)P(C)C	1.3

### C6H13O4P (±0.2 kcal/mol)

isomer	enthalpy above the lowest of these (kcal/mol)
CC/C=C\OP(=O)(OC)OC	0.0
CC/C=C/OP(=O)(OC)OC	0.4

### C11H9FO4 (±0.3 kcal/mol)

isomer	enthalpy above the lowest of these (kcal/mol)
O=C(/C=C(\O)C(=O)O)Cc1ccc(F)cc1	0.0
O=C(/C=C(/O)C(=O)O)Cc1ccc(F)cc1	0.7

### C6H8N2O4 (±0.2 kcal/mol)

isomer	enthalpy above the lowest of these (kcal/mol)
COC(=O)/C=N\C(=O)CC(N)=O	0.0
COC(=O)/C=N/C(=O)CC(N)=O	2.1

### C8H14BNO2S (±0.2 kcal/mol)

isomer	enthalpy above the lowest of these (kcal/mol)
OB(O)[C@H]1CC[C@H]2S[C@@H]3N[C@@H]3[C@H]2C1	0.0
OB(O)[C@H]1CC[C@H]2S[C@H]3N[C@H]3[C@H]2C1	1.9

### C5H8FNO (±0.18 kcal/mol)

isomer	enthalpy above the lowest of these (kcal/mol)
FC[C@H]1N[C@@H]1[C@@H]1CO1	0.0
FC[C@H]1N[C@@H]1[C@H]1CO1	0.4
FC[C@H]1N[C@H]1[C@@H]1CO1	1.9
FC[C@H]1N[C@H]1[C@H]1CO1	2.0

### C14H30NOPS2 (±0.3 kcal/mol)

isomer	enthalpy above the lowest of these (kcal/mol)
CS[C@H]1C[C@H](OC(C)C)[C@H](C)C[C@]1(S)[C@H](N)P(C)C	0.0
CS[C@H]1C[C@H](OC(C)C)[C@H](C)C[C@@]1(S)[C@@H](N)P(C)C	1.0
CS[C@H]1C[C@H](OC(C)C)[C@H](C)C[C@@]1(S)[C@H](N)P(C)C	3.0
CS[C@H]1C[C@H](OC(C)C)[C@@H](C)C[C@]1(S)[C@H](N)P(C)C	3.9

### C17H26N2 (±0.8 kcal/mol)

isomer	enthalpy above the lowest of these (kcal/mol)
NC[C@H]1C[C@H]2CCC[C@@H]2C[C@@H]1NCc1ccccc1	0.0
C[C@H](c1ccnnc1)[C@H]1CCCC[C@@H]2CCCC[C@H]21	19.2
C(=C/[C@H]1CCC[C@H]2CCCC[C@@H]2CC1)/c1ccn[nH]1	19.7
C(#CC1CCC1)/N=N/C1CC[C@H]2CCCC[C@@H]2CC1	86.6